Electron affinities of radicals, computed (isolated molecules, 298.15 K, ±3 kJ/mol)

radical	anion	electron affinity (kJ/mol)
[CH2]C(=O)Nc1ccccc1Br	[CH2-]C(=O)Nc1ccccc1Br	200.5
CC(=O)[N]c1ccccc1Br	CC(=O)[N-]c1ccccc1Br	279.7
CC1(Br)CN([CH]C(=O)C2(NN)CCCSC2)C1	CC1(Br)CN([CH-]C(=O)C2(NN)CCCSC2)C1	131.2
CC1(Br)CN(CC(=O)C2(N[NH])CCCSC2)C1	CC1(Br)CN(CC(=O)C2(N[NH-])CCCSC2)C1	72.7
[O]C(c1cnc2ccccc2c1)C1CCSCC1	[O-]C(c1cnc2ccccc2c1)C1CCSCC1	272.6